## Calculated tautomers (isolated molecules, 298.15 K, ±3 kJ/mol)

tautomer A	tautomer B	ΔH (A to B) (kJ/mol)	ΔG (A to B) (kJ/mol)
N#Cc1cccc(C(=O)NCCN)c1	N#Cc1cccc(C(O)=NCCN)c1	40.2	44.3
N#Cc1cccc(C(=O)NCF)c1	N#Cc1cccc(C(O)=NCF)c1	42.6	43.9
N#Cc1cccc(C(=O)NCN)c1	N#Cc1cccc(C(O)=NCN)c1	40.8	43.6
N#Cc1cccc(C(=O)NCO)c1	N#Cc1cccc(C(O)=NCO)c1	50.4	51.1
N#Cc1cccc(C(=O)NCS)c1	N#Cc1cccc(C(O)=NCS)c1	48.8	49.7
N#Cc1cccc(C(=O)NC[N+](=O)[O-])c1	N#Cc1cccc(C(O)=NC[N+](=O)[O-])c1	50.4	53.0
N#Cc1cccc(C(=O)NC[N+](=O)[O-])c1	N#Cc1cccc(C(O)=NC=[N+]([O-])O)c1	63.0	65.7
N#Cc1cccc(C(=O)NC[N+](=O)[O-])c1	N#Cc1cccc(C(=O)NC=[N+]([O-])O)c1	41.4	39.8
N#Cc1cccc(C(=O)NCc2ccccc2)c1	N#Cc1cccc(C(O)=NCc2ccccc2)c1	53.6	54.2
NC(=O)CNC(=O)c1cccc(Br)c1	N=C(O)CN=C(O)c1cccc(Br)c1	106.2	105.5
NC(=O)CNC(=O)c1cccc(Br)c1	N=C(O)CNC(=O)c1cccc(Br)c1	49.2	51.5
NC(=O)CNC(=O)c1cccc(Br)c1	NC(=O)CN=C(O)c1cccc(Br)c1	44.2	45.8
NC(=O)CNC(=O)c1cccc(Br)c1	NC(O)=CNC(=O)c1cccc(Br)c1	83.4	85.3